Bond dissociation enthalpy by substituent (calculated, isolated molecules, 298.15 K, ±0.02 eV):

substituent,molecule,product,bond dissociation enthalpy (eV)
vinyl,C=CCNC(=O)OCC=C,C=CC[N]C(=O)OCC=C + [H],4.676
cyclopropyl,C=CCOC(=O)NCC1CC1,C=CCOC(=O)[N]CC1CC1 + [H],4.670
tert-butyl,C=CCOC(=O)NCC(C)(C)C,C=CCOC(=O)[N]CC(C)(C)C + [H],4.656
formyl,C=CCOC(=O)NCC=O,C=CCOC(=O)[N]CC=O + [H],4.802
trifluoromethyl,C=CCOC(=O)NCC(F)(F)F,C=CCOC(=O)[N]CC(F)(F)F + [H],4.761
H,C=CCOC(=O)NC,C=CCOC(=O)[N]C + [H],4.660
fluoro,C=CCOC(=O)NCF,C=CCOC(=O)[N]CF + [H],4.812
phenyl,C=CCOC(=O)NCc1ccccc1,C=CCOC(=O)[N]Cc1ccccc1 + [H],4.644

substituent,molecule,product,bond dissociation enthalpy (eV)
methylsulfonyl,CS(=O)(=O)C(F)NC(=O)c1ccccc1,CS(=O)(=O)[C](F)NC(=O)c1ccccc1 + [H],4.421
aminomethyl,NCC(F)NC(=O)c1ccccc1,NC[C](F)NC(=O)c1ccccc1 + [H],4.352
phenyl,O=C(NC(F)c1ccccc1)c1ccccc1,O=C(N[C](F)c1ccccc1)c1ccccc1 + [H],3.959
acetyl,CC(=O)C(F)NC(=O)c1ccccc1,CC(=O)[C](F)NC(=O)c1ccccc1 + [H],3.835
H,O=C(NCF)c1ccccc1,O=C(N[CH]F)c1ccccc1 + [H],4.270
hydroxymethyl,O=C(NC(F)CO)c1ccccc1,O=C(N[C](F)CO)c1ccccc1 + [H],4.199
benzyl,O=C(NC(F)Cc1ccccc1)c1ccccc1,O=C(N[C](F)Cc1ccccc1)c1ccccc1 + [H],4.280
isopropyl,CC(C)C(F)NC(=O)c1ccccc1,CC(C)[C](F)NC(=O)c1ccccc1 + [H],4.280

substituent,molecule,product,bond dissociation enthalpy (eV)
2-thienyl,CSC(=O)Cc1cccs1,CSC(=O)[CH]c1cccs1 + [H],3.438
propynyl,CC#CCC(=O)SC,CC#C[CH]C(=O)SC + [H],3.563
methylsulfonyl,CSC(=O)CS(C)(=O)=O,CSC(=O)[CH]S(C)(=O)=O + [H],4.275
carbamoyl,CSC(=O)CC(N)=O,CSC(=O)[CH]C(N)=O + [H],3.976
tert-butyl,CSC(=O)CC(C)(C)C,CSC(=O)[CH]C(C)(C)C + [H],4.045
amino,CSC(=O)CN,CSC(=O)[CH]N + [H],3.395
chloro,CSC(=O)CCl,CSC(=O)[CH]Cl + [H],3.887
formyl,CSC(=O)CC=O,CSC(=O)[CH]C=O + [H],3.908